Computed geometry and vibrations (isolated molecules, Å, at the energy minimum)

**N[C@H]1CC[C@H](Cl)[C@@H](S)C1, C6H12ClNS**

21
N[C@H]1CC[C@H](Cl)[C@@H](S)C1 C6H12ClNS
N -1.839 -0.338 -1.911
C -0.746 0.169 -1.089
C -1.306 0.784 0.183
C -0.181 1.251 1.099
C 0.751 0.097 1.436
Cl 2.072 0.715 2.484
C 1.320 -0.546 0.180
S 2.319 -2.025 0.516
C 0.177 -0.988 -0.734
H -2.458 0.416 -2.179
H -1.480 -0.740 -2.768
H -0.150 0.936 -1.604
H -1.958 1.625 -0.060
H -1.921 0.032 0.684
H -0.577 1.671 2.022
H 0.402 2.036 0.612
H 0.238 -0.660 2.028
H 1.944 0.186 -0.336
H 3.212 -1.430 1.314
H 0.596 -1.431 -1.640
H -0.415 -1.762 -0.238

Vibrational wavenumbers, cm⁻¹: 86, 139, 188, 220, 246, 256, 268, 317, 325, 357, 410, 456, 482, 549, 754, 791, 828, 850, 882, 890, 935, 989, 998, 1059, 1072, 1110, 1121, 1133, 1153, 1213, 1239, 1249, 1283, 1303, 1310, 1340, 1347, 1375, 1380, 1415, 1430, 1489, 1496, 1505, 1658, 2711, 2948, 3032, 3034, 3043, 3057, 3081, 3082, 3088, 3107, 3496, 3582
Zero-point energy: 467 kJ/mol
Entropy at 298.15 K (vibrations below 60 cm^-1 counted as 60): 403.0 J/(mol K)
Rotational constants (GHz): 1.617, 0.842, 0.577

**N[C@H]1CC[C@@H](Cl)[C@@H](S)C1, C6H12ClNS**

21
N[C@H]1CC[C@@H](Cl)[C@@H](S)C1 C6H12ClNS
N -1.265 -0.671 2.233
C -0.961 -0.352 0.843
C -0.716 1.144 0.717
C -0.411 1.545 -0.721
C 0.756 0.764 -1.306
Cl 2.277 1.246 -0.467
C 0.516 -0.737 -1.173
S 1.796 -1.750 -1.960
C 0.221 -1.138 0.267
H -0.467 -0.445 2.816
H -1.429 -1.664 2.342
H -1.853 -0.602 0.257
H -1.588 1.684 1.084
H 0.128 1.419 1.356
H -1.282 1.340 -1.351
H -0.206 2.613 -0.791
H 0.924 1.022 -2.348
H -0.370 -0.944 -1.784
H 2.807 -1.313 -1.200
H 1.108 -0.953 0.880
H 0.016 -2.208 0.306

Vibrational wavenumbers, cm⁻¹: 95, 143, 185, 210, 240, 246, 254, 340, 350, 391, 441, 473, 510, 556, 723, 762, 811, 859, 875, 918, 943, 954, 984, 1053, 1062, 1097, 1116, 1154, 1161, 1185, 1245, 1261, 1275, 1309, 1320, 1339, 1356, 1372, 1385, 1390, 1431, 1483, 1485, 1501, 1658, 2703, 3007, 3022, 3026, 3035, 3040, 3090, 3099, 3102, 3116, 3486, 3573
Zero-point energy: 468 kJ/mol
Entropy at 298.15 K (vibrations below 60 cm^-1 counted as 60): 400.2 J/(mol K)
Rotational constants (GHz): 1.482, 0.920, 0.695